## Geometry, computed (isolated molecules, Å, at the energy minimum)

50
C17H26N4OS2
H -3.4568 -1.0170 -4.9531
N -5.3417 1.0049 -2.1787
H 0.8485 1.5135 -2.0564
C 0.2747 0.7249 -0.1471
H -4.1723 1.3049 -5.1455
H -2.0765 0.0529 -4.9297
H -2.2902 -1.9947 -3.2254
H 5.5345 -1.5792 3.3278
H 0.4892 -1.3852 0.2924
N -6.5006 0.5044 -1.6813
H -2.1454 1.2971 -1.4711
C -0.0070 1.5836 -1.3745
O 0.8988 -0.0418 2.5051
H 1.1893 -0.8810 -1.2420
C -1.1914 -0.3715 -2.4356
H 4.2695 -1.1380 5.8880
H 3.5767 1.6421 2.2309
H -3.3987 1.7360 -3.6251
H -0.3753 -0.5133 -3.1558
C 3.1901 0.6456 2.4461
C 3.3048 -1.2720 5.3986
H -3.2647 -0.8815 -2.2944
C -3.8813 0.9259 -4.1653
C 0.3331 -0.7421 -0.5725
H -0.5504 0.8362 0.5631
H 1.5630 2.2370 0.7078
S -6.3415 -0.4779 -3.9139
H 2.7520 0.8825 5.9131
C -1.2661 1.1189 -2.0996
H -0.0996 2.6345 -1.0910
H 2.4831 -1.6770 3.4588
C 1.7843 0.5162 1.8938
H -1.3930 1.7050 -3.0125
H 4.4638 -2.7471 2.5059
H 4.4234 0.5095 4.1482
H 2.4274 0.9465 -0.0938
C -2.9388 -0.2735 -4.3439
C 3.4186 0.1795 3.8638
C -2.4697 -0.9347 -3.0457
C 2.5938 0.1002 5.1759
S 4.2819 -0.5536 1.5081
N -7.1480 -0.2819 -2.4490
C 3.4396 -1.3345 3.8554
H 1.5345 -0.0368 4.9806
C 4.5416 -1.7420 2.9127
H -1.6452 -1.1874 -0.6328
H 2.7456 -2.0640 5.8883
C -5.1071 0.5689 -3.3931
N -0.8598 -1.1963 -1.2755
C 1.5592 1.1533 0.5400

Structure: O=C(C[C@H]1CC[C@H](CCCc2nnns2)NC1)[C@@H]1SC[C@H]2CC[C@@H]21

39
C16H20O3
H -1.5819 -1.2096 -2.4710
H -1.8273 0.5511 -1.2628
C -2.0152 0.4281 1.4157
H -1.6944 2.2230 -0.7156
H -1.4060 1.8830 3.6973
C 1.5070 -1.9473 -2.3428
C -1.6530 -0.0522 2.8172
C 0.0439 1.5143 -1.6693
H 0.0762 -0.2254 4.7938
H -2.5472 -0.2705 3.4010
H 0.9792 2.0399 0.7871
C -0.7717 -1.6733 -1.9130
C 0.0717 1.8117 1.3489
C 3.2377 -0.3294 -2.4367
H 1.0049 2.0869 3.2877
O -0.4873 0.5485 4.8679
C 2.8495 -1.6656 -2.5180
H -1.0678 -1.7265 -0.8632
C 2.3076 0.6701 -2.1878
H -2.5975 -0.3352 0.8942
C 0.5556 -0.9679 -2.0681
H 4.2770 -0.0687 -2.5760
C -0.7712 0.7786 0.6041
C 0.4323 1.3304 2.7510
H -0.4963 2.7454 1.4154
H -1.0765 -0.9817 2.7457
C -1.1614 1.2749 -0.7913
H 1.0627 0.4366 2.6778
H -0.1675 -0.1304 0.4978
H -0.8841 -3.8809 -1.9216
H -0.7288 -3.1328 -3.5264
O 0.9909 -3.2059 -2.4014
H 2.6080 1.7064 -2.1414
H -2.6525 1.3157 1.4859
H 3.5564 -2.4564 -2.7192
C -0.4399 -3.0607 -2.4767
C 0.9549 0.3655 -1.9835
O 0.3225 2.6324 -2.0555
C -0.8104 0.9781 3.5527

Structure: O=C(C[C@@H]1CC[C@@H](O)CC1)c1cccc2c1CCO2

29
C10H14N2O2S
C 1.3948 1.6887 1.4470
H -0.9281 -0.6609 1.8899
C -0.9035 1.4348 2.3872
H 1.4536 -0.4018 0.9295
C -0.1761 -1.7068 -3.1133
H 1.1261 2.6413 0.9836
H -1.2124 2.3862 1.9467
H -0.2188 -1.6646 -0.4120
C 0.5726 1.5281 2.7151
H 1.6684 2.7239 3.7949
N -0.6212 -2.8971 -2.7871
S 0.3361 -1.6286 -4.7415
H -1.4708 1.3045 3.3087
H 2.4578 1.7367 1.6964
O 0.3352 0.5138 -2.6257
H -0.8414 -4.7261 -3.8388
H -1.7048 -0.9134 -0.8986
C 1.1314 0.5424 0.4757
C -1.1757 0.2941 1.4135
C -0.1084 -0.5308 -2.1985
C -0.6294 -0.7296 -0.8022
H -2.2396 0.2566 1.1718
H 0.8787 0.6015 3.2196
C -0.5250 -3.6957 -3.8851
O 0.7339 2.6299 3.5990
C -0.3542 0.4357 0.1339
N -0.0437 -3.2036 -5.0071
H -0.6523 1.3602 -0.3700
H 1.7169 0.6809 -0.4329

Structure: O=C(C[C@@H]1CC[C@@H](O)CC1)c1ncns1

22
C8H10N2OS
N -0.0323 2.0716 2.2708
C 0.3513 2.3372 1.0371
C -0.6883 -1.2486 -1.6873
H 1.3459 -1.2053 -0.9486
H -0.4197 -0.7482 -2.6131
C -0.6341 -2.7911 -1.6320
C 0.3376 -1.2202 -0.5335
S -0.0925 3.4899 3.0910
H -1.5618 -3.3404 -1.7727
C 0.2047 -0.1726 0.5439
C -0.0764 -2.6698 -0.1964
H 0.5307 5.4572 1.7253
H -1.6578 -0.8788 -1.3482
H -0.8040 -0.1691 0.9669
N 0.6087 3.6311 0.6792
H 0.8688 -0.3770 1.3889
C 0.5094 1.2170 0.0451
H 0.1187 -3.1834 -2.3140
C 0.4036 4.3857 1.7227
H -0.8831 -2.6787 0.5380
H 0.6996 -3.3641 0.1190
O 0.8710 1.4575 -1.0823

Structure: O=C(CC1CCC1)c1ncsn1

39
C15H20N2O2
C 2.9121 3.3384 0.3064
N -4.1718 -2.0224 0.4638
C 3.8027 2.6901 1.3919
H -0.0612 -1.8468 0.6085
C -2.3684 -2.9002 -0.8894
H 0.5102 1.8415 0.0233
H -0.9901 0.3467 -1.2673
H 3.7224 3.0674 2.4095
H -2.0327 0.5660 2.2201
N -3.9229 -0.2340 2.0207
C -2.0316 -1.0156 0.7687
C 1.1108 0.0877 -1.0351
H 2.0112 3.7726 0.7364
C -2.8728 -1.9515 0.1560
O 1.9612 1.1342 1.9244
H -2.5635 -1.4205 -2.4426
C -0.3027 -0.4688 -1.0198
C 1.2580 1.5596 -0.7196
C -0.4498 -1.6054 -2.0243
H 2.2656 0.9523 2.8154
H 0.2574 -2.3920 -1.7529
H -3.1949 -3.5604 -1.1427
H -5.6773 -1.2256 1.6145
C 3.1069 1.3437 1.1059
C -0.5745 -0.8963 0.4391
C -2.6265 -0.1800 1.7028
O 2.0717 -0.6192 -1.2532
H 4.8500 2.6624 1.0958
H -1.5667 -3.5156 -0.4696
H 3.7212 0.4443 1.0748
C -1.8506 -2.1953 -2.1481
H -0.1207 -0.1744 1.1215
H 3.3824 1.6562 -1.0040
C -4.6239 -1.1610 1.3760
H 1.0075 2.1093 -1.6335
H -1.8348 -2.9248 -2.9592
H -0.1347 -1.2411 -3.0047
C 2.6447 1.9195 -0.2472
H 3.3758 4.0591 -0.3625

Structure: O=C(C[C@H]1CC[C@H]1O)[C@H]1CCCc2ncncc2C1

39
C15H20N2O2
C 0.6669 0.6837 -0.0005
C -3.1514 -1.6318 0.7876
C -4.0715 0.1909 -0.4041
H -1.8370 1.0624 1.5057
C 4.2276 0.4358 -1.7107
H 3.4528 1.1201 0.2034
H 0.7006 -1.6082 1.6008
C -3.0023 -0.3160 0.3306
H -1.8045 1.3448 -0.2080
N -5.1850 -0.4887 -0.6703
H -1.8750 -0.7449 2.9637
O 0.6352 1.8809 0.2094
C -1.7882 0.5529 0.5410
H -6.1048 -2.3082 -0.3890
C -0.4721 -0.2149 0.4358
H 4.7414 2.1910 -3.0674
C -1.2518 -1.5104 2.4979
O 2.8045 3.4001 -0.9351
H -0.8608 -2.1200 3.3128
C 3.0200 2.1914 -1.6043
C 1.8316 0.0191 -0.6955
H -4.0176 1.1989 -0.8009
H -2.6757 -3.1084 2.1842
C -5.2141 -1.7286 -0.1861
H 5.1466 2.3877 -1.3450
C 3.0683 0.8814 -0.7902
H 2.3281 2.0716 -2.4487
H 1.9828 3.2851 -0.4440
H 2.0408 -0.9349 -0.2031
H 0.3595 -0.0916 2.4219
N -4.2640 -2.3307 0.5210
H 5.0468 -0.1191 -1.2612
H -1.4932 -2.9607 0.9121
C -0.0745 -0.8595 1.7770
H -0.5766 -1.0062 -0.3132
C -2.1213 -2.3798 1.5955
H 3.8523 -0.1182 -2.5715
H 1.4755 -0.2427 -1.6995
C 4.4600 1.9258 -2.0521

Structure: O=C(C[C@H]1CC[C@@H]1O)[C@H]1CCCc2ncncc2C1